## Electron affinities of radicals, computed (isolated molecules, 298.15 K, from a machine-learned potential, ±0.5 kcal/mol)

radical                anion                   electron affinity (kcal/mol)
C=CC(C)[NH]            C=CC(C)[NH-]            23.7
C=C(C)C[C](N)C(=O)O    C=C(C)C[C-](N)C(=O)O    26.6
C=C(C)C([NH])Cc1cccs1  C=C(C)C([NH-])Cc1cccs1  30.8
C=C(C)CC([NH])c1cccs1  C=C(C)CC([NH-])c1cccs1  31.8
C=C(C)CC(N)C([O])=O    C=C(C)CC(N)C(=O)[O-]    85.4